**Bond dissociation enthalpies (calculated, isolated molecules, 298.15 K, machine-learned potential, ±0.5 kcal/mol)**

**CC(=O)N1CCC(S)CC1**

bond,radicals formed,bond dissociation enthalpy (kcal/mol)
C-H,CC(=O)N1C[CH]C(S)CC1 + [H],100.1
C-H,[CH2]C(=O)N1CCC(S)CC1 + [H],99.1
C-H,CC(=O)N1CC[C](S)CC1 + [H],93.2
C-H,CC(=O)N1[CH]CC(S)CC1 + [H],92.7
C-N,C[C]=O + SC1CC[N]CC1,91.4
S-H,CC(=O)N1CCC([S])CC1 + [H],87.9
C-C,[CH3] + O=[C]N1CCC(S)CC1,86.1
C-S,CC(=O)N1CC[CH]CC1 + [SH],74.6

**CC(=O)N1CCCCC1**

bond,radicals formed,bond dissociation enthalpy (kcal/mol)
C-H,CC(=O)N1C[CH]CCC1 + [H],100.4
C-H,[CH2]C(=O)N1CCCCC1 + [H],99.1
C-H,CC(=O)N1CC[CH]CC1 + [H],99.1
C-H,CC(=O)N1[CH]CCCC1 + [H],93.6
C-N,C[C]=O + C1CC[N]CC1,91.3
C-C,[CH3] + O=[C]N1CCCCC1,85.7